**Reaction enthalpies from bond strengths (calculated, gas phase, 298.15 K, bond dissociation enthalpies in kJ/mol, ±2 kJ/mol)**

O=C(O)C1CCC1=O + ClCl → O=C1CCC1Cl + O=C(O)Cl: ΔH -73 kJ/mol
  broken: C-C in O=C(O)C1CCC1=O 355, Cl-Cl in ClCl 242
  formed: C-Cl in O=C1CCC1Cl 318, C-Cl in O=C(O)Cl 352